Computed acidities (isolated molecules, 298.15 K, ±0.5 kcal/mol)

NC(=O)c1nc[nH]n1:

| ion formed | atom | deprotonation enthalpy (kcal/mol) |
| --- | --- | --- |
| NC(=O)c1nc[n-]n1 | N | 332.9 |
| [NH-]C(=O)c1nc[nH]n1 | N | 363.4 |

NCCON=O:

| ion formed | atom | deprotonation enthalpy (kcal/mol) |
| --- | --- | --- |
| [NH-]CCON=O | N | 386.1 |

NC(=O)c1cnccc1Cc1ccccc1:

| ion formed | atom | deprotonation enthalpy (kcal/mol) |
| --- | --- | --- |
| [NH-]C(=O)c1cnccc1Cc1ccccc1 | N | 347.7 |